Electron affinities of radicals, computed (gas phase, 298.15 K, ±0.02 eV)

radical: anion, electron affinity (eV)
[O]Nc1cccc([N+](=O)[O-])c1: O=[N+]([O-])c1cccc(N[O-])c1, 1.691
O=[N+]([O-])c1cccc([N]O)c1: O=[N+]([O-])c1cccc([N-]O)c1, 1.995